**Calculated conformers (gas phase, atoms numbered as in the SMILES, hydrogens last, machine-learned potential, ±0.004 eV)**

C[S@](=O)[C@@H](O)[C@@H](O)C[Si](C)(C)C

conformer: shape, relative energy (eV)
1: C1-S2-C4-O5 41°; S2-C4-O5-H17 88°; S2-C4-C6-O7 -75°; C4-C6-O7-H19 61°; C4-C6-C8-Si9 179°; hydrogen bond O5-H···O7 2.07 Å; hydrogen bond O7-H···O3 1.92 Å, 0.000
2: C1-S2-C4-O5 44°; S2-C4-O5-H17 88°; S2-C4-C6-O7 -75°; C4-C6-O7-H19 61°; C4-C6-C8-Si9 64°; hydrogen bond O5-H···O7 2.05 Å; hydrogen bond O7-H···O3 1.95 Å, 0.033
3: C1-S2-C4-O5 91°; S2-C4-O5-H17 11°; S2-C4-C6-O7 -53°; C4-C6-O7-H19 -52°; C4-C6-C8-Si9 -175°; hydrogen bond O5-H···O3 1.77 Å, 0.080
4: C1-S2-C4-O5 94°; S2-C4-O5-H17 9°; S2-C4-C6-O7 -55°; C4-C6-O7-H19 -52°; C4-C6-C8-Si9 -176°; hydrogen bond O5-H···O3 1.77 Å, 0.081
5: C1-S2-C4-O5 90°; S2-C4-O5-H17 13°; S2-C4-C6-O7 -55°; C4-C6-O7-H19 -53°; C4-C6-C8-Si9 66°; hydrogen bond O5-H···O3 1.78 Å, 0.133

C[S@](=O)[C@H](O)[C@H](O)Cc1ccc(C(F)(F)F)cc1

1: C1-S2-C4-O5 76°; S2-C4-O5-H23 31°; S2-C4-C6-O7 -50°; C4-C6-O7-H25 -72°; C4-C6-C8-C9 63°; hydrogen bond O5-H···O3 1.92 Å, 0.000
2: C1-S2-C4-O5 75°; S2-C4-O5-H23 31°; S2-C4-C6-O7 -49°; C4-C6-O7-H25 -172°; C4-C6-C8-C9 -180°; hydrogen bond O5-H···O3 1.92 Å, 0.010
3: C1-S2-C4-O5 -77°; S2-C4-O5-H23 -65°; S2-C4-C6-O7 -68°; C4-C6-O7-H25 51°; C4-C6-C8-C9 55°; hydrogen bond O7-H···O3 1.86 Å, 0.065
4: C1-S2-C4-O5 67°; S2-C4-O5-H23 36°; S2-C4-C6-O7 73°; C4-C6-O7-H25 51°; C4-C6-C8-C9 -168°; hydrogen bond O5-H···O3 2.02 Å, 0.085
5: C1-S2-C4-O5 -77°; S2-C4-O5-H23 -67°; S2-C4-C6-O7 -69°; C4-C6-O7-H25 55°; C4-C6-C8-C9 -170°; hydrogen bond O7-H···O3 1.88 Å, 0.112

C[S@](=O)[C@H](O)[C@@H](O)Cc1ccc(C(F)(F)F)cc1

1: C1-S2-C4-O5 -159°; S2-C4-O5-H23 -87°; S2-C4-C6-O7 73°; C4-C6-O7-H25 -67°; C4-C6-C8-C9 65°; hydrogen bond O5-H···O7 2.10 Å; hydrogen bond O7-H···O3 1.90 Å, 0.000
2: C1-S2-C4-O5 71°; S2-C4-O5-H23 33°; S2-C4-C6-O7 77°; C4-C6-O7-H25 43°; C4-C6-C8-C9 64°; hydrogen bond O5-H···O3 1.99 Å; hydrogen bond O7-H···O5 2.18 Å, 0.096
3: C1-S2-C4-O5 -74°; S2-C4-O5-H23 -80°; S2-C4-C6-O7 68°; C4-C6-O7-H25 -84°; C4-C6-C8-C9 60°; hydrogen bond O5-H···O7 2.24 Å, 0.109
4: C1-S2-C4-O5 -71°; S2-C4-O5-H23 -82°; S2-C4-C6-O7 70°; C4-C6-O7-H25 -83°; C4-C6-C8-C9 62°; hydrogen bond O5-H···O7 2.21 Å, 0.110
5: C1-S2-C4-O5 -68°; S2-C4-O5-H23 -83°; S2-C4-C6-O7 75°; C4-C6-O7-H25 179°; C4-C6-C8-C9 -177°; hydrogen bond O5-H···O7 2.09 Å, 0.116

C[S@](=O)[C@@H](O)[C@H](O)Cc1ccc(C(F)(F)F)cc1

1: C1-S2-C4-O5 43°; S2-C4-O5-H23 85°; S2-C4-C6-O7 -76°; C4-C6-O7-H25 60°; C4-C6-C8-C9 -63°; hydrogen bond O5-H···O7 2.09 Å; hydrogen bond O7-H···O3 1.89 Å, 0.000
2: C1-S2-C4-O5 43°; S2-C4-O5-H23 85°; S2-C4-C6-O7 -77°; C4-C6-O7-H25 62°; C4-C6-C8-C9 -176°; hydrogen bond O5-H···O7 2.08 Å; hydrogen bond O7-H···O3 1.91 Å, 0.051
3: C1-S2-C4-O5 78°; S2-C4-O5-H23 30°; S2-C4-C6-O7 -174°; C4-C6-O7-H25 46°; C4-C6-C8-C9 45°; hydrogen bond O5-H···O3 1.93 Å; hydrogen bond O7-H···O5 2.26 Å, 0.069
4: C1-S2-C4-O5 42°; S2-C4-O5-H23 91°; S2-C4-C6-O7 -80°; C4-C6-O7-H25 61°; C4-C6-C8-C9 58°; hydrogen bond O5-H···O7 2.07 Å; hydrogen bond O7-H···O3 1.91 Å, 0.081